# Reaction enthalpies from bond strengths, computed (gas phase, 298.15 K, bond dissociation enthalpies in kJ/mol, ±2 kJ/mol)

CC(C)C1NC1O + Cl -> CC(C)C1NC1Cl + O: ΔH -7 kJ/mol
  broken: C-O in CC(C)C1NC1O 434, Cl-H in Cl 431
  formed: C-Cl in CC(C)C1NC1Cl 376, O-H in O 496

C[Si](C)(C)CC(N)O + N -> NC(N)O + C[Si](C)(C)C: ΔH 1 kJ/mol
  broken: C-C in C[Si](C)(C)CC(N)O 355, N-H in N 449
  formed: C-N in NC(N)O 379, C-H in C[Si](C)(C)C 424

CC(C)(C)CC=CC(N)=O + ClCl -> CC(C)(Cl)CC=CC(N)=O + CCl: ΔH -97 kJ/mol
  broken: C-C in CC(C)(C)CC=CC(N)=O 366, Cl-Cl in ClCl 242
  formed: C-Cl in CC(C)(Cl)CC=CC(N)=O 355, C-Cl in CCl 350

OC1CCC(S)CC1 + OO -> OC1CCC(S)CC1O + O: ΔH -278 kJ/mol
  broken: C-H in OC1CCC(S)CC1 419, O-O in OO 210
  formed: C-O in OC1CCC(S)CC1O 411, H-O in O 496

C=Cc1cnc[nH]1 + CCl -> CC=Cc1cnc[nH]1 + Cl: ΔH -41 kJ/mol
  broken: C-H in C=Cc1cnc[nH]1 464, C-Cl in CCl 350
  formed: C-C in CC=Cc1cnc[nH]1 424, H-Cl in Cl 431